Computed conformers of CC(=O)/C=C(/O)S (isolated molecules, atoms numbered as in the SMILES, hydrogens last, ±0.004 eV)

conformer: shape | energy above the lowest (eV)
- 1: C1-C2-C4-C5 -180°; C4-C5-O6-H12 0°; C4-C5-S7-H13 0° | 0.000
- 2: C1-C2-C4-C5 0°; C4-C5-O6-H12 0°; C4-C5-S7-H13 -178° | 0.231

13
CC(=O)/C=C(/O)S conformer 1, 0.000 eV
C -2.049 -0.398 0.231
C -0.559 -0.609 0.315
O -0.115 -1.641 0.819
C 0.261 0.459 -0.227
C 1.619 0.475 -0.265
O 2.313 1.506 -0.789
S 2.693 -0.750 0.314
H -2.562 -1.252 0.661
H -2.350 -0.271 -0.809
H -2.329 0.510 0.766
H -0.260 1.315 -0.638
H 1.691 2.173 -1.097
H 1.645 -1.518 0.718

13
CC(=O)/C=C(/O)S conformer 2, 0.231 eV
C 1.820 -0.265 -0.491
C 1.161 0.236 0.767
O 1.834 0.570 1.727
C -0.299 0.333 0.866
C -1.250 0.034 -0.041
O -2.571 0.193 0.223
S -1.016 -0.592 -1.662
H 1.556 0.362 -1.344
H 2.895 -0.246 -0.344
H 1.500 -1.283 -0.716
H -0.638 0.706 1.826
H -2.665 0.542 1.115
H -2.326 -0.590 -1.927